Distorted molecules: calculated positions (Å), displacements from the relaxed shape (Å), forces (eV/Å, ±0.009) and work on the way back, half of force times distance (eV); atoms in the order of the SMILES, hydrogens last

# CO[C@H]1C(=O)NC(=O)[C@H]1C=O

18
positions, displacements, forces, work
C 1.789 1.544 -0.615 -0.001 -0.026 0.042 -0.101 3.304 -0.727 0.058
O 1.088 0.409 -0.474 0.017 0.062 0.070 0.659 -3.421 -3.979 0.240
C 0.203 0.279 0.479 0.045 -0.052 -0.050 0.417 2.661 5.980 0.209
C -1.040 1.178 0.193 0.043 0.039 0.063 0.042 1.977 -0.691 -0.018
O -1.263 2.400 0.162 -0.067 0.063 0.055 0.974 -3.129 0.451 0.119
N -1.894 0.237 -0.307 0.143 0.009 -0.023 -6.554 4.506 -3.197 0.412
C -1.666 -0.982 -0.141 0.007 0.115 -0.040 1.195 -12.699 1.774 0.761
O -2.297 -2.125 -0.449 0.002 -0.072 0.024 2.011 6.151 0.698 0.211
C -0.303 -1.198 0.738 0.065 -0.100 0.061 -3.884 4.580 -1.571 0.403
C 0.613 -2.158 0.194 0.002 -0.006 0.000 1.231 -1.076 -1.688 -0.004
O 1.312 -2.654 1.034 -0.050 0.062 0.087 1.194 -1.312 -0.259 0.082
H 2.269 1.794 0.300 -0.069 0.022 0.034 0.934 0.085 0.959 0.015
H 1.132 2.447 -0.796 0.009 0.044 0.076 0.501 -0.911 -0.227 0.026
H 2.499 1.435 -1.437 0.008 0.002 0.037 -0.145 -0.041 0.252 -0.004
H 0.727 0.810 1.370 0.116 0.081 -0.069 -1.092 -1.217 -0.246 0.104
H -2.858 0.443 -0.787 0.044 -0.056 -0.065 2.445 0.075 1.201 -0.013
H -0.612 -1.365 1.807 -0.013 -0.055 0.086 0.613 0.093 -1.227 0.059
H 0.740 -2.346 -0.990 0.139 0.021 -0.106 -0.439 0.375 2.500 0.159

Sum of the work: 2.820 eV. Energy above the relaxed shape: 2.843 eV

# COCC/N=C(\C)OC

22
positions, displacements, forces, work
C 2.477 -0.330 -1.737 0.008 0.137 0.068 -0.902 -5.186 -1.644 0.415
O 1.495 -0.695 -0.769 0.018 0.026 0.070 0.784 0.627 -0.070 -0.013
C 0.315 -1.086 -1.389 0.044 0.059 0.049 0.543 -6.750 4.648 0.073
C -0.845 -1.281 -0.368 -0.057 -0.015 -0.003 6.324 1.707 1.896 0.196
N -1.162 -0.011 0.128 0.031 -0.051 0.018 -3.874 -0.641 -5.976 0.097
C -0.810 0.429 1.158 -0.084 -0.029 -0.053 5.515 -0.916 7.408 0.415
C 0.220 -0.261 2.139 0.011 -0.030 -0.022 -2.715 -4.295 -3.711 -0.090
O -1.012 1.571 1.708 0.055 -0.111 0.035 -2.344 5.190 -1.552 0.380
C -1.885 2.508 0.788 0.071 0.086 -0.054 -3.514 -3.354 9.870 0.535
H 2.123 0.320 -2.486 -0.041 -0.016 -0.005 -0.342 1.532 -0.357 0.004
H 2.662 -1.351 -2.448 -0.019 0.012 -0.049 -0.154 2.279 1.764 0.028
H 3.398 -0.139 -1.271 0.026 0.030 0.006 0.852 0.707 0.579 -0.023
H 0.005 -0.448 -1.996 0.058 -0.032 0.194 -2.345 5.699 -5.627 0.705
H 0.386 -2.085 -1.889 -0.033 0.028 0.044 0.523 0.612 0.064 -0.001
H -1.634 -1.668 -0.793 0.026 0.080 0.014 -3.905 -2.303 -2.334 0.159
H -0.380 -1.932 0.377 0.031 -0.008 -0.048 -0.556 -0.272 0.226 0.013
H 0.545 0.300 2.874 0.080 -0.143 -0.098 0.904 3.164 3.738 0.373
H 1.122 -0.460 1.543 0.011 0.075 -0.090 -0.508 -0.750 0.124 0.036
H -0.326 -1.192 2.585 -0.066 -0.071 0.008 1.479 1.332 -0.889 0.100
H -2.011 3.422 1.317 0.113 0.062 -0.045 0.389 0.571 0.280 -0.033
H -2.848 1.953 0.810 0.043 0.071 0.105 0.427 0.654 -0.161 -0.024
H -1.609 2.535 -0.092 -0.098 -0.061 0.043 3.418 0.390 -8.277 0.357

Sum of the work: 3.702 eV. Energy above the relaxed shape: 3.612 eV

# CC(C)c1ccc(S(C)(=O)=O)s1

24
positions, displacements, forces, work
C -1.080 1.168 2.842 0.004 0.010 0.022 0.652 -2.073 -1.707 0.028
C -1.078 1.576 1.352 0.064 -0.003 0.000 -2.605 0.607 0.010 0.084
C -0.266 2.846 1.102 -0.009 0.048 0.000 0.792 -1.952 -0.778 0.050
C -0.778 0.449 0.432 0.010 0.012 -0.010 0.135 -0.678 -0.260 0.002
C -1.625 -0.251 -0.422 -0.007 -0.016 -0.005 -0.562 0.918 0.340 0.006
C -0.987 -1.295 -1.126 -0.014 -0.006 -0.017 1.277 1.537 1.936 0.030
C 0.327 -1.371 -0.727 -0.017 0.026 0.026 0.575 -1.758 -1.466 0.047
S 1.505 -2.546 -1.376 0.019 0.002 0.014 -0.267 1.177 0.846 -0.005
C 2.281 -1.690 -2.699 0.003 -0.014 0.006 -0.634 0.610 -0.653 0.007
O 0.720 -3.574 -1.948 -0.012 0.044 0.022 -0.428 -1.168 -0.387 0.027
O 2.498 -2.797 -0.365 0.028 0.001 0.015 -0.322 0.060 -0.392 0.007
S 0.799 -0.263 0.416 -0.002 -0.034 -0.003 -0.025 1.043 0.705 0.019
H -0.052 0.877 3.099 0.014 -0.010 -0.002 -0.279 0.103 0.292 0.003
H -1.742 0.287 2.995 -0.016 -0.012 -0.014 0.494 0.597 -0.074 0.007
H -1.415 1.959 3.426 -0.011 -0.020 -0.035 -0.446 1.385 1.142 0.031
H -2.150 1.833 1.096 0.024 -0.009 -0.012 0.853 -0.222 0.279 -0.010
H 0.764 2.535 1.335 -0.018 -0.037 -0.006 -0.019 0.772 0.015 0.014
H -0.312 3.102 0.037 -0.007 -0.013 -0.024 0.007 0.184 0.364 0.006
H -0.621 3.624 1.730 -0.048 -0.004 -0.003 -0.045 0.776 0.453 0.001
H -2.694 0.012 -0.530 -0.033 -0.007 0.005 0.809 -0.169 0.079 0.013
H -1.426 -1.941 -1.790 0.012 0.013 0.029 -0.896 -1.374 -1.475 0.036
H 3.007 -2.363 -3.129 0.001 0.004 -0.003 0.385 -0.132 0.076 0.000
H 1.550 -1.431 -3.494 0.017 -0.028 -0.047 0.273 -0.230 0.718 0.011
H 2.716 -0.782 -2.297 -0.060 0.017 0.002 0.274 -0.014 -0.060 0.008

Sum of the work: 0.424 eV. Energy above the relaxed shape: 0.421 eV

# C[S@](=O)CC(=O)NCC#N

18
positions, displacements, forces, work
C 0.247 1.563 -1.489 -0.023 0.024 0.041 0.459 2.045 -2.304 0.028
S -0.900 2.010 -0.248 -0.018 -0.010 -0.005 -1.075 0.107 -1.157 -0.012
O -0.158 2.041 0.994 -0.056 -0.079 -0.031 1.381 0.639 2.235 0.099
C -1.794 0.475 -0.142 0.011 0.017 0.006 1.875 -0.387 1.068 -0.010
C -0.978 -0.753 0.100 -0.055 0.002 0.044 2.799 -4.197 -1.649 0.117
O -1.022 -1.763 -0.732 -0.051 -0.045 -0.047 0.073 4.028 3.703 0.180
N -0.024 -0.705 1.201 0.066 -0.034 0.070 -4.265 1.091 -2.344 0.241
C 0.955 -1.676 1.361 0.013 -0.006 0.085 0.195 -2.198 -4.797 0.196
C 2.114 -1.364 0.392 0.040 0.058 0.027 -4.872 -1.776 4.521 0.088
N 2.943 -1.235 -0.341 0.001 -0.061 0.016 4.071 0.932 -3.627 0.055
H 0.901 2.510 -1.658 -0.008 0.109 0.048 -1.064 -1.693 0.286 0.081
H 0.856 0.749 -1.178 -0.016 0.057 0.028 0.518 -0.698 0.209 0.021
H -0.302 1.340 -2.453 -0.011 0.042 -0.021 0.625 0.184 1.052 0.011
H -2.321 0.363 -0.998 0.049 0.027 0.071 -1.661 -0.557 -2.692 0.144
H -2.453 0.639 0.641 0.034 0.042 -0.049 -1.306 0.313 1.622 0.055
H 0.126 0.255 1.476 0.043 -0.013 -0.009 0.245 0.235 0.359 -0.002
H 0.513 -2.725 1.041 -0.010 -0.079 -0.007 1.007 2.107 0.698 0.091
H 1.323 -1.693 2.305 0.016 -0.023 0.005 0.997 -0.176 2.817 -0.017

Sum of the work: 1.365 eV. Energy above the relaxed shape: 1.411 eV

# CC(=O)[C@](O)(C#N)CCCl

18
positions, displacements, forces, work
C -0.811 -1.300 -1.582 -0.037 -0.014 -0.079 0.925 4.348 2.627 0.151
C -1.101 -0.606 -0.209 0.029 -0.026 0.024 -4.826 -0.072 2.502 0.039
O -2.099 -0.899 0.631 -0.087 0.037 0.121 5.145 0.907 -4.306 0.468
C -0.401 0.830 0.148 0.007 0.077 0.028 0.259 -4.014 -4.507 0.217
O -0.982 1.267 1.206 -0.029 0.007 -0.093 0.166 3.994 2.924 0.124
C -0.668 1.643 -1.153 0.009 -0.033 -0.142 -0.381 2.965 -1.302 -0.042
N -0.850 2.462 -2.014 0.018 0.096 -0.095 0.642 -3.132 2.849 0.280
C 1.094 0.665 0.327 -0.023 0.027 0.053 1.821 -2.058 -2.693 0.120
C 1.561 -0.256 1.458 0.012 -0.059 0.001 -0.442 2.306 0.017 0.071
Cl 1.285 -1.961 1.067 0.014 -0.017 -0.122 -0.213 0.052 0.415 0.027
H -1.011 -0.604 -2.390 0.135 0.098 -0.045 -0.737 -0.399 -0.101 0.067
H 0.232 -1.376 -1.565 -0.072 0.006 0.046 1.830 -0.199 -0.171 0.070
H -1.153 -2.232 -1.531 0.083 0.035 -0.025 -2.060 -3.480 -0.524 0.140
H -1.633 0.716 1.589 0.066 0.042 0.081 -1.308 -1.542 -0.060 0.078
H 1.503 1.622 0.427 0.021 -0.032 -0.010 0.605 1.655 0.826 0.024
H 1.695 0.315 -0.625 0.130 0.040 0.025 -1.758 0.440 1.277 0.090
H 2.666 -0.117 1.467 0.053 -0.035 -0.164 -0.950 -0.145 0.752 0.084
H 0.968 0.196 2.332 -0.032 0.118 -0.019 1.280 -1.627 -0.524 0.111

Sum of the work: 2.120 eV. Energy above the relaxed shape: 2.192 eV